**Acidities, calculated (gas phase, 298.15 K, machine-learned potential, ±2 kJ/mol)**

**CCC(N)(C#N)c1ccc(F)cc1**

ion formed	atom	deprotonation enthalpy (kJ/mol)
CCC([NH-])(C#N)c1ccc(F)cc1	N	1547.6

**CCC(N)(C#N)c1ccc(N)cc1**

ion formed	atom	deprotonation enthalpy (kJ/mol)
CCC(N)(C#N)c1ccc([NH-])cc1	N	1504.1
CCC([NH-])(C#N)c1ccc(N)cc1	N	1568.2

**CCCC(N)(C#N)C(C)(C)C**

ion formed	atom	deprotonation enthalpy (kJ/mol)
CCCC([NH-])(C#N)C(C)(C)C	N	1568.6

**CCCC(N)(C#N)OC**

ion formed	atom	deprotonation enthalpy (kJ/mol)
CCCC([NH-])(C#N)OC	N	1530.9